**Computed bond lengths and angles (isolated molecules, atoms numbered as in the SMILES, hydrogens last)**

**CN[C@H]1CCc2ccnnc2C1**

bond: length (Å)
C1-N2: 1.455
N2-C3: 1.455
C3-C4: 1.523
C4-C5: 1.523
C5-C6: 1.505
C6:C7: 1.381
C7:C8: 1.389
C8:N9: 1.331
N9:N10: 1.329
N10:C11: 1.336
C11-C12: 1.503
C12-C3: 1.520
C11:C6: 1.402

angle: value (degrees)
C1-N2-C3: 113.6
N2-C3-C4: 111.1
N2-C3-C12: 109.1
C4-C3-C12: 109.0
C3-C4-C5: 110.2
C4-C5-C6: 112.5
C5-C6-C7: 122.5
C5-C6-C11: 121.5
C7-C6-C11: 116.0
C6-C7-C8: 118.1
C7-C8-N9: 123.5
C8-N9-N10: 118.9
N9-N10-C11: 120.5
N10-C11-C12: 115.3

**CN[C@H]1CN([C@H](C)c2nnco2)CN[C@@H]1P(C)C**

bond: length (Å)
C1-N2: 1.451
N2-C3: 1.456
C3-C4: 1.524
C4-N5: 1.463
N5-C6: 1.461
C6-C7: 1.522
C6-C8: 1.501
C8:N9: 1.290
N9:N10: 1.404
N10:C11: 1.284
C11:O12: 1.353
N5-C13: 1.467
C13-N14: 1.445
N14-C15: 1.468
C15-P16: 1.868
P16-C17: 1.840
P16-C18: 1.834
C15-C3: 1.543
O12:C8: 1.362

angle: value (degrees)
C1-N2-C3: 115.5
N2-C3-C4: 107.8
N2-C3-C15: 114.7
C4-C3-C15: 109.3
C3-C4-N5: 108.6
C4-N5-C6: 115.0
C4-N5-C13: 109.0
C6-N5-C13: 112.1
N5-C6-C7: 112.0
N5-C6-C8: 113.7
C7-C6-C8: 111.2
C6-C8-N9: 127.6
C6-C8-O12: 119.8
N9-C8-O12: 112.5

**CN[C@H]1CN([C@@H](C)c2nnco2)CN[C@H]1P(C)C**

bond: length (Å)
C1-N2: 1.456
N2-C3: 1.456
C3-C4: 1.532
C4-N5: 1.458
N5-C6: 1.461
C6-C7: 1.526
C6-C8: 1.494
C8:N9: 1.289
N9:N10: 1.404
N10:C11: 1.285
C11:O12: 1.351
N5-C13: 1.460
C13-N14: 1.443
N14-C15: 1.467
C15-P16: 1.859
P16-C17: 1.836
P16-C18: 1.839
C15-C3: 1.534
O12:C8: 1.359

angle: value (degrees)
C1-N2-C3: 113.6
N2-C3-C4: 113.6
N2-C3-C15: 110.5
C4-C3-C15: 108.2
C3-C4-N5: 108.2
C4-N5-C6: 114.4
C4-N5-C13: 109.6
C6-N5-C13: 113.7
N5-C6-C7: 116.2
N5-C6-C8: 107.7
C7-C6-C8: 110.5
C6-C8-N9: 128.8
C6-C8-O12: 118.5
N9-C8-O12: 112.7